Bond dissociation enthalpies, computed (gas phase, 298.15 K, ±0.02 eV)

**BCc1ccccc1**

bond	radicals formed	bond dissociation enthalpy (eV)
C-H	B[CH]c1ccccc1 + [H] (hydrogen atom)	3.496
C-B	[BH2] + [CH2]c1ccccc1 (benzyl radical)	3.984
C-C	B[CH2] + [c]1ccccc1 (phenyl radical)	4.105
B-H	[BH]Cc1ccccc1 + [H] (hydrogen atom)	4.546
C-H	BCc1c[c]ccc1 + [H] (hydrogen atom)	4.884
C-H	BCc1[c]cccc1 + [H] (hydrogen atom)	4.897
C-H	BCc1cc[c]cc1 + [H] (hydrogen atom)	4.899

**C=Cc1ccc(C(=O)OC)cc1N(C)C**

bond	radicals formed	bond dissociation enthalpy (eV)
C-N	C=Cc1ccc(C(=O)OC)cc1[N]C + [CH3] (methyl radical)	2.999
C-O	C=Cc1ccc(C([O])=O)cc1N(C)C + [CH3] (methyl radical)	3.784
C-H	[CH2]N(C)c1cc(C(=O)OC)ccc1C=C + [H] (hydrogen atom)	3.997
C-N	C=Cc1[c]cc(C(=O)OC)cc1 + C[N]C	4.058
C-H	[CH2]OC(=O)c1ccc(C=C)c(N(C)C)c1 + [H] (hydrogen atom)	4.295
C-O	C=Cc1ccc([C]=O)cc1N(C)C + C[O] (methoxy radical)	4.354
C-H	C=[C]c1ccc(C(=O)OC)cc1N(C)C + [H] (hydrogen atom)	4.387
C-C	C=Cc1cc[c]cc1N(C)C + CO[C]=O	4.688
C-H	[CH]=Cc1ccc(C(=O)OC)cc1N(C)C + [H] (hydrogen atom)	4.818
C-H	C=Cc1[c]cc(C(=O)OC)cc1N(C)C + [H] (hydrogen atom)	4.873
C-H	C=Cc1ccc(C(=O)OC)[c]c1N(C)C + [H] (hydrogen atom)	4.907
C-C	[CH]=C (vinyl radical) + COC(=O)c1cc[c]c(N(C)C)c1	4.928
C-H	C=Cc1c[c]c(C(=O)OC)cc1N(C)C + [H] (hydrogen atom)	4.951

**COC(=O)CC=CCSC**

bond	radicals formed	bond dissociation enthalpy (eV)
C-S	[CH2]C=CCC(=O)OC + C[S]	2.611
C-S	COC(=O)CC=CC[S] + [CH3] (methyl radical)	3.269
C-C	CO[C]=O + [CH2]C=CCSC	3.425
C-H	COC(=O)[CH]C=CCSC + [H] (hydrogen atom)	3.561
C-H	COC(=O)CC=C[CH]SC + [H] (hydrogen atom)	3.601
C-O	[CH3] (methyl radical) + CSCC=CCC([O])=O	3.796
C-H	[CH2]SCC=CCC(=O)OC + [H] (hydrogen atom)	4.085
C-C	[CH]=CCC(=O)OC + [CH2]SC	4.131
C-C	[CH2]C(=O)OC + [CH]=CCSC	4.244
C-H	[CH2]OC(=O)CC=CCSC + [H] (hydrogen atom)	4.314
C-O	C[O] (methoxy radical) + CSCC=CC[C]=O	4.350
C-H	COC(=O)CC=[C]CSC + [H] (hydrogen atom)	4.766
C-H	COC(=O)C[C]=CCSC + [H] (hydrogen atom)	4.769

**C=CC1CCC1C#CC**

bond	radicals formed	bond dissociation enthalpy (eV)
C-H	C=C[C]1CCC1C#CC + [H] (hydrogen atom)	3.714
C-H	C=CC1CC[C]1C#CC + [H] (hydrogen atom)	3.857
C-H	[CH2]C#CC1CCC1C=C + [H] (hydrogen atom)	3.919
C-H	C=CC1[CH]CC1C#CC + [H] (hydrogen atom)	4.380
C-H	C=CC1C[CH]C1C#CC + [H] (hydrogen atom)	4.424
C-C	[CH]=C (vinyl radical) + CC#CC1[CH]CC1	4.479
C-H	C=[C]C1CCC1C#CC + [H] (hydrogen atom)	4.664
C-H	[CH]=CC1CCC1C#CC + [H] (hydrogen atom)	4.820
C-C	[C]#CC1CCC1C=C + [CH3] (methyl radical)	5.427
C-C	C=CC1[CH]CC1 + [C]#CC	5.475

**COc1ncc(F)cn1**

bond	radicals formed	bond dissociation enthalpy (eV)
C-O	[CH3] (methyl radical) + [O]c1ncc(F)cn1	3.380
C-H	[CH2]Oc1ncc(F)cn1 + [H] (hydrogen atom)	4.289
C-H	COc1n[c]c(F)cn1 + [H] (hydrogen atom)	4.654
C-O	C[O] (methoxy radical) + Fc1cn[c]nc1	4.658
C-F	COc1nc[c]cn1 + [F] (fluorine atom)	5.424

**OCC(CCc1ccccn1)c1ccc(F)cc1**

bond	radicals formed	bond dissociation enthalpy (eV)
C-C	[CH2]O + Fc1ccc([CH]CCc2ccccn2)cc1	3.237
C-C	[CH2]C(CO)c1ccc(F)cc1 + [CH2]c1ccccn1	3.475
C-C	OC[CH]c1ccc(F)cc1 + [CH2]Cc1ccccn1	3.519
C-H	OCC(C[CH]c1ccccn1)c1ccc(F)cc1 + [H] (hydrogen atom)	3.705
C-H	OC[C](CCc1ccccn1)c1ccc(F)cc1 + [H] (hydrogen atom)	3.760
C-H	O[CH]C(CCc1ccccn1)c1ccc(F)cc1 + [H] (hydrogen atom)	4.121
C-O	[OH] (hydroxyl radical) + [CH2]C(CCc1ccccn1)c1ccc(F)cc1	4.122
C-H	OCC([CH]Cc1ccccn1)c1ccc(F)cc1 + [H] (hydrogen atom)	4.212
C-C	[CH2]CC(CO)c1ccc(F)cc1 + [c]1ccccn1	4.385
C-C	OC[CH]CCc1ccccn1 + Fc1cc[c]cc1	4.408
O-H	[O]CC(CCc1ccccn1)c1ccc(F)cc1 + [H] (hydrogen atom)	4.558
C-H	OCC(CCc1ccc[c]n1)c1ccc(F)cc1 + [H] (hydrogen atom)	4.676
C-H	OCC(CCc1ccccn1)c1[c]cc(F)cc1 + [H] (hydrogen atom)	4.840
C-H	OCC(CCc1c[c]ccn1)c1ccc(F)cc1 + [H] (hydrogen atom)	4.856
C-H	OCC(CCc1[c]cccn1)c1ccc(F)cc1 + [H] (hydrogen atom)	4.878
C-H	OCC(CCc1cc[c]cn1)c1ccc(F)cc1 + [H] (hydrogen atom)	4.935
C-H	OCC(CCc1ccccn1)c1c[c]c(F)cc1 + [H] (hydrogen atom)	4.978
C-F	OCC(CCc1ccccn1)c1cc[c]cc1 + [F] (fluorine atom)	5.491

**CC1CCC(C)C1**

bond	radicals formed	bond dissociation enthalpy (eV)
C-C	[CH3] (methyl radical) + CC1C[CH]CC1	3.731
C-H	C[C]1CCC(C)C1 + [H] (hydrogen atom)	4.099
C-H	CC1[CH]CC(C)C1 + [H] (hydrogen atom)	4.180
C-H	CC1[CH]C(C)CC1 + [H] (hydrogen atom)	4.198
C-H	[CH2]C1CCC(C)C1 + [H] (hydrogen atom)	4.395

**C=CC1CCN(N(C)C)CC1**

bond	radicals formed	bond dissociation enthalpy (eV)
N-N	C=CC1CC[N]CC1 + C[N]C	2.504
C-N	C=CC1CCN([N]C)CC1 + [CH3] (methyl radical)	2.766
C-H	C=C[C]1CCN(N(C)C)CC1 + [H] (hydrogen atom)	3.642
C-H	C=CC1C[CH]N(N(C)C)CC1 + [H] (hydrogen atom)	3.994
C-H	[CH2]N(C)N1CCC(C=C)CC1 + [H] (hydrogen atom)	4.013
C-C	[CH]=C (vinyl radical) + CN(C)N1CC[CH]CC1	4.344
C-H	C=CC1[CH]CN(N(C)C)CC1 + [H] (hydrogen atom)	4.377
C-H	C=[C]C1CCN(N(C)C)CC1 + [H] (hydrogen atom)	4.680
C-H	[CH]=CC1CCN(N(C)C)CC1 + [H] (hydrogen atom)	4.814